Calculated enthalpies of isomers (gas phase, 298.15 K)

C3H4Br2 (±0.007 eV)

isomer: relative enthalpy (eV)
Br/C=C\CBr: 0.000
Br/C=C/CBr: 0.018

C14H13N3O5S2 (±0.015 eV)

O=C(NCOC(=O)c1nc(C(=O)c2cccs2)cs1)N[C@H]1C[C@H]1O: 0.000
O=C(NCOC(=O)c1nc(C(=O)c2cccs2)cs1)N[C@H]1C[C@@H]1O: 0.019

C12H13NSi (±0.03 eV)

Nc1ccc(-c2cccc([SiH3])c2)cc1: 0.000
[SiH3]c1ncccc1Cc1ccccc1: 0.458
N#Cc1ccc(/C(=C\[SiH3])C2CC2)cc1: 1.804

C8H9NO2 (±0.009 eV)

N#CC/C=C/[C@H](C=O)[C@H]1CO1: 0.000
N#CC/C=C/[C@H](C=O)[C@@H]1CO1: 0.029
N#CC/C=C\[C@H](C=O)[C@H]1CO1: 0.071
N#CC/C=C\[C@H](C=O)[C@@H]1CO1: 0.077